## Reaction enthalpies from bond strengths, computed (gas phase, 298.15 K, bond dissociation enthalpies in kcal/mol, ±0.6 kcal/mol)

C=CC=C(C(=C)C)C(=O)c1ccc(C#N)cc1 + [H][H] -> N#Cc1ccc(C=O)cc1 + C=CC=CC(=C)C; broken C-C in C=CC=C(C(=C)C)C(=O)c1ccc(C#N)cc1 87.5, H-H in [H][H] 104.1; formed C-H in N#Cc1ccc(C=O)cc1 91.4, C-H in C=CC=CC(=C)C 105.0; ΔH 191.6 - 196.4 = -4.8 kcal/mol

C=CC=C(C(=C)C)C(=O)c1ccncc1 + O -> C=C(C)O + C=CC=CC(=O)c1ccncc1; broken C-C in C=CC=C(C(=C)C)C(=O)c1ccncc1 108.2, O-H in O 118.6; formed C-O in C=C(C)O 109.7, C-H in C=CC=CC(=O)c1ccncc1 109.0; ΔH 226.8 - 218.7 = 8.1 kcal/mol